**Conformers of CC(=O)N[C@@H]1C[C@@H]1CO (computed, gas phase, atoms numbered as in the SMILES, hydrogens last, ±0.004 eV)**

{"conformer": "1", "shape": "C1-C2-N4-C5 176°; C2-N4-C5-C6 142°; C6-C7-C8-O9 -162°; C7-C8-O9-H20 56°; hydrogen bond O9-H···O3 1.92 Å", "relative_energy_ev": 0.000}
{"conformer": "2", "shape": "C1-C2-N4-C5 -174°; C2-N4-C5-C6 -79°; C6-C7-C8-O9 -134°; C7-C8-O9-H20 -63°", "relative_energy_ev": 0.152}
{"conformer": "3", "shape": "C1-C2-N4-C5 7°; C2-N4-C5-C6 -78°; C6-C7-C8-O9 -141°; C7-C8-O9-H20 -175°", "relative_energy_ev": 0.205}
{"conformer": "4", "shape": "C1-C2-N4-C5 167°; C2-N4-C5-C6 155°; C6-C7-C8-O9 -19°; C7-C8-O9-H20 -63°", "relative_energy_ev": 0.207}
{"conformer": "5", "shape": "C1-C2-N4-C5 173°; C2-N4-C5-C6 144°; C6-C7-C8-O9 81°; C7-C8-O9-H20 -52°", "relative_energy_ev": 0.211}